## Calculated tautomeric equilibria (isolated molecules, 298.15 K, ±2 kJ/mol)

tautomer A	tautomer B	ΔH (A to B) (kJ/mol)	ΔG (A to B) (kJ/mol)
CSc1cccc2ccc(N=C(C)O)cc12	CSc1cccc2ccc(NC(C)=O)cc12	-42.3	-45.0
C=C(O)Nc1ccc2cccc(SC)c2c1	CSc1cccc2ccc(NC(C)=O)cc12	-99.6	-102.4
CSC(N)=C(O)OCC(C)=O	CSC(N)C(=O)OCC(C)=O	-91.2	-91.3
C=C(O)COC(=O)C(N)SC	CSC(N)C(=O)OCC(C)=O	-47.1	-50.2
CSC(N)C(=O)OC=C(C)O	CSC(N)C(=O)OCC(C)=O	-32.1	-33.6
CSC(N)=C(O)OC=C(C)O	CSC(N)C(=O)OCC(C)=O	-121.1	-121.8
NCCOC(O)=C(N)S	NCCOC(=O)C(N)S	-89.6	-90.9
N=C(S)C(O)OCCN	NCCOC(=O)C(N)S	-66.3	-70.3
NCCOC(O)C(N)=S	NCCOC(=O)C(N)S	-24.2	-30.0